**Geometry (calculated, isolated molecules, Å, at the energy minimum)**

23
C7H13FO2
O 0.761 -1.959 0.755
C -0.133 1.274 -1.003
C -1.334 -0.856 0.804
H 0.472 -1.902 1.674
C -2.618 -0.462 0.106
H 1.693 1.824 0.941
H -3.409 -1.122 0.457
H 2.580 -0.784 -0.490
C 0.717 0.288 -0.205
C -0.038 -1.049 0.036
H 2.561 0.848 -1.177
H 1.747 0.235 1.703
H -0.267 -1.490 -0.935
C 1.122 0.914 1.126
C 1.968 -0.052 -1.014
H -0.991 1.633 -0.434
H 1.698 -0.461 -1.988
H -2.869 0.567 0.361
H 0.472 2.145 -1.256
H -0.497 0.833 -1.930
H 0.254 1.180 1.731
F -2.523 -0.571 -1.265
O -1.368 -1.035 2.003
SMILES: CC(C)(C)[C@@H](O)C(=O)CF

33
C11H20O2
C -1.151 -1.274 -1.261
H 1.582 -0.901 2.080
H 1.678 3.251 0.933
H 3.490 1.672 0.130
H -1.459 -3.500 -1.541
H 1.974 0.344 3.266
H 0.326 0.201 2.663
C 0.956 0.751 -0.029
H 0.349 2.659 1.924
C 1.407 2.533 1.708
H 3.487 -0.014 0.661
H -1.636 -2.240 -3.700
C 1.377 0.128 2.380
H -3.353 -2.065 -3.291
C -1.183 -0.719 0.161
H -2.831 -0.055 -1.913
C -2.337 -1.928 -2.927
C 1.727 1.109 1.262
H -0.117 -1.415 -1.583
O -2.497 -0.625 0.641
C -1.978 -2.544 -1.557
H -1.438 0.159 -2.997
H -2.847 -2.583 -0.903
H -0.606 -1.384 0.814
H 1.976 2.774 2.607
C 3.217 1.003 0.947
H 1.335 -0.199 -0.408
C -0.532 0.653 0.178
O -1.233 1.632 0.354
H 3.809 1.278 1.820
C -1.963 -0.544 -2.353
H 1.144 1.521 -0.780
H -2.675 0.323 0.713
SMILES: CC(C)(C)CC(=O)[C@@H](O)C1CCC1

25
C8H14O3
O -2.057 -0.950 0.442
C 1.112 -0.321 -1.348
C -1.373 0.035 0.253
C -0.012 0.233 0.850
O -3.136 0.697 -1.239
H -3.246 2.555 0.403
H -1.192 1.359 -1.420
C 2.422 -0.189 0.766
H 1.252 0.743 -1.548
O -1.313 3.151 0.487
H -3.322 -0.167 -0.840
H 0.869 -2.322 1.457
H 1.938 -0.860 -1.813
H 2.427 -0.366 1.842
H 3.237 -0.765 0.325
C 1.087 -0.604 0.153
H 2.620 0.869 0.593
C -2.185 2.392 0.151
H 0.253 1.290 0.796
H 0.192 -0.648 -1.836
H 1.659 -2.668 -0.084
C -1.943 1.123 -0.661
C 0.862 -2.095 0.390
H -0.091 -2.429 -0.016
H -0.063 -0.062 1.899
SMILES: CC(C)(C)CC(=O)[C@@H](O)C=O

30
C11H16O3
H -1.843 0.358 1.891
C -0.957 2.123 -2.230
H -0.038 1.423 3.275
O 0.755 -2.037 -2.694
C -1.938 1.295 -2.660
H -1.159 0.986 0.390
H 1.271 -1.322 3.104
C 0.284 -1.199 2.655
H 1.660 1.175 2.864
H -2.927 1.586 -2.965
H -1.449 -0.747 0.577
C 0.998 -1.278 -0.435
O 0.171 1.415 -1.939
C 0.965 -0.894 -1.922
C -1.388 -0.028 -2.632
H 0.024 -2.126 2.150
H 0.674 -2.761 -2.055
H -0.892 3.186 -2.092
C -1.124 0.155 1.096
H 1.455 0.741 0.043
H -1.858 -0.951 -2.919
H 0.622 2.126 1.795
C 0.272 -0.015 1.691
O 0.792 -2.437 -0.143
C 0.654 1.254 2.450
H -0.433 -1.026 3.459
H 2.275 -0.474 1.022
C -0.115 0.107 -2.187
H 1.932 -0.431 -2.157
C 1.317 -0.204 0.570
SMILES: CC(C)(C)CC(=O)[C@@H](O)c1ccco1